# Calculated enthalpies of homolysis (gas phase, 298.15 K, ±1.9 kJ/mol)

## O=C1OC(Br)CC1F

bond: radicals formed | enthalpy of homolysis (kJ/mol)
C-Br: O=C1O[CH]CC1F + [Br] (bromine atom) | 285.0
C-F: O=C1[CH]CC(Br)O1 + [F] (fluorine atom) | 430.5
C-H: O=C1O[C](Br)CC1F + [H] (hydrogen atom) | 411.8
C-H: O=C1OC(Br)[CH]C1F + [H] (hydrogen atom) | 416.5
C-H: O=C1OC(Br)C[C]1F + [H] (hydrogen atom) | 392.8

## SCC=CC1CC1

C-S: [SH] (sulfanyl radical) + [CH2]C=CC1CC1 | 245.0
C-C: [CH2]S + [CH]=CC1CC1 | 395.7
C-C: [CH]=CCS + [CH]1CC1 | 462.4
S-H: [S]CC=CC1CC1 + [H] (hydrogen atom) | 361.8
C-H: S[CH]C=CC1CC1 + [H] (hydrogen atom) | 339.6
C-H: SC[C]=CC1CC1 + [H] (hydrogen atom) | 458.7
C-H: SCC=[C]C1CC1 + [H] (hydrogen atom) | 447.5
C-H: SCC=C[C]1CC1 + [H] (hydrogen atom) | 395.0
C-H: SCC=CC1[CH]C1 + [H] (hydrogen atom) | 454.8

## OCC1CCC(Br)C1

C-O: [OH] (hydroxyl radical) + [CH2]C1CCC(Br)C1 | 398.3
C-C: [CH2]O + BrC1C[CH]CC1 | 352.2
C-Br: OCC1C[CH]CC1 + [Br] (bromine atom) | 293.0
O-H: [O]CC1CCC(Br)C1 + [H] (hydrogen atom) | 438.3
C-H: O[CH]C1CCC(Br)C1 + [H] (hydrogen atom) | 395.0
C-H: OC[C]1CCC(Br)C1 + [H] (hydrogen atom) | 401.8
C-H: OCC1[CH]CC(Br)C1 + [H] (hydrogen atom) | 406.3
C-H: OCC1C[CH]C(Br)C1 + [H] (hydrogen atom) | 393.6
C-H: OCC1CC[C](Br)C1 + [H] (hydrogen atom) | 405.8
C-H: OCC1[CH]C(Br)CC1 + [H] (hydrogen atom) | 390.8

## OCCCC(=S)C(F)F

C-O: [OH] (hydroxyl radical) + [CH2]CCC(=S)C(F)F | 397.8
C-C: [CH2]O + [CH2]CC(=S)C(F)F | 367.2
C-C: [CH2]CO + [CH2]C(=S)C(F)F | 299.4
C-C: [CH2]CCO + FC(F)[C]=S | 371.1
C-C: OCCC[C]=S + F[CH]F | 357.0
C-F: OCCCC(=S)[CH]F + [F] (fluorine atom) | 401.2
O-H: [O]CCCC(=S)C(F)F + [H] (hydrogen atom) | 443.1
C-H: O[CH]CCC(=S)C(F)F + [H] (hydrogen atom) | 398.5
C-H: OC[CH]CC(=S)C(F)F + [H] (hydrogen atom) | 412.3
C-H: OCC[CH]C(=S)C(F)F + [H] (hydrogen atom) | 334.5
C-H: OCCCC(=S)[C](F)F + [H] (hydrogen atom) | 347.5